Geometry and vibrations, computed (isolated molecules, Å, at the energy minimum)

O=S(=O)(c1ccsn1)[C@H]1C[C@H]2NCC[C@@H]3C[C@@]32C1, C12H16N2O2S2:

34
C12H16N2O2S2
N 2.38 -0.44 -1.01
C 2.37 -1.89 -1.14
C 1.21 0.14 -1.65
H -3.48 0.58 4.46
H 3.32 -2.29 -0.79
H 0.02 -2.09 -2.86
H -1.79 0.19 -0.07
C 1.04 1.62 -1.26
H 2.30 -2.13 -2.20
C -1.10 0.54 -0.84
H 0.86 2.23 -2.15
C -2.92 1.06 3.68
H 1.18 -3.61 -0.58
C -0.61 -1.73 -2.06
C -1.32 1.63 2.18
H -1.70 0.90 -1.68
H 2.34 -0.22 -0.02
H 1.44 -2.43 0.70
C -0.10 -1.88 -0.65
C -1.67 0.73 3.20
N -2.19 2.57 1.86
O 0.79 0.28 1.61
H 1.39 0.07 -2.73
S -3.50 2.40 2.82
S 0.25 1.58 1.33
H 1.93 2.02 -0.78
O 0.99 2.75 1.68
H -1.05 -0.08 3.55
H -0.86 -2.04 0.11
C -0.13 -0.52 -1.30
H -1.67 -1.83 -2.23
C -0.22 1.71 -0.38
C 1.23 -2.54 -0.36
H -0.72 2.67 -0.44

Vibrational wavenumbers, cm⁻¹: 25, 32, 61, 71, 98, 152, 177, 216, 223, 267, 298, 302, 333, 342, 369, 381, 410, 452, 487, 488, 500, 552, 597, 621, 658, 669, 710, 757, 767, 768, 778, 813, 837, 850, 879, 903, 914, 918, 921, 926, 958, 960, 963, 999, 1040, 1041, 1049, 1079, 1080, 1114, 1125, 1147, 1153, 1162, 1189, 1199, 1205, 1231, 1252, 1265, 1291, 1301, 1308, 1333, 1338, 1345, 1354, 1363, 1373, 1384, 1392, 1419, 1432, 1485, 1487, 1498, 1499, 1505, 1508, 1528, 3025, 3026, 3030, 3034, 3070, 3070, 3080, 3091, 3104, 3119, 3119, 3143, 3208, 3242, 3259, 3484
Zero-point energy: 723.6 kJ/mol
Entropy at 298.15 K (vibrations below 60 cm^-1 counted as 60): 524.1 J/(mol K)
Rotational constants (GHz): 0.744, 0.238, 0.223

O=S(=O)(c1cn(CO)cn1)[C@]1(NO)C[C@H]1S, C7H11N3O4S2:

27
C7H11N3O4S2
C 2.06 -0.94 0.96
C 0.11 -0.12 1.01
N 0.83 -1.23 0.63
H -1.51 -2.40 -0.67
N 2.17 0.30 1.53
O -1.98 1.34 1.13
C -3.01 -0.98 -1.42
H -2.12 2.43 -1.15
H 3.27 1.25 3.02
H -3.73 -1.33 -0.69
H 4.17 0.18 1.92
C -1.80 -0.24 -0.94
N -1.22 0.85 -1.66
H -3.41 -0.61 -2.36
H -0.96 0.53 -2.58
O -2.22 1.85 -1.91
O -2.26 -1.11 1.45
C -1.68 -1.66 -1.44
C 3.39 0.93 1.98
S -0.90 -1.99 -3.00
O 3.69 2.09 1.26
H 2.92 -1.58 0.82
C 0.91 0.83 1.56
H 3.86 1.85 0.35
H 0.70 1.82 1.93
S -1.62 -0.01 0.80
H 0.35 -2.05 -2.52

Vibrational wavenumbers, cm⁻¹: 26, 41, 46, 64, 92, 107, 129, 157, 179, 196, 231, 266, 294, 301, 307, 330, 356, 362, 374, 400, 441, 478, 526, 588, 608, 640, 675, 710, 730, 755, 804, 826, 852, 868, 924, 953, 976, 1008, 1016, 1041, 1055, 1062, 1076, 1110, 1132, 1141, 1169, 1215, 1221, 1254, 1294, 1330, 1340, 1367, 1376, 1389, 1406, 1427, 1445, 1472, 1515, 1520, 1536, 1563, 2688, 3059, 3141, 3151, 3200, 3249, 3252, 3293, 3495, 3798, 3831
Zero-point energy: 521.9 kJ/mol
Entropy at 298.15 K (vibrations below 60 cm^-1 counted as 60): 545.7 J/(mol K)
Rotational constants (GHz): 0.652, 0.288, 0.261

O=S(=O)(c1cn[nH]c1)[C@H]1C[C@H](B(O)O)[C@H](/C=N/O)CS1, C9H14BN3O5S2:

34
C9H14BN3O5S2
S -0.13 0.99 1.88
O 1.87 1.44 -3.53
B 0.73 1.52 -2.79
O -0.72 -1.97 -4.27
H -2.23 -0.39 5.96
H -2.44 1.23 4.00
C 1.33 -0.67 -1.58
C -1.67 0.49 4.12
H 1.00 -1.37 3.74
C 0.09 -0.86 4.03
H -1.32 -1.46 -4.81
H 1.35 1.28 -0.74
H 2.35 -0.52 -1.96
H -1.07 1.70 -0.63
N -0.54 -1.17 5.14
H 2.11 -0.82 0.43
C -0.70 0.68 -0.79
O 1.30 1.01 1.78
C 0.69 0.72 -1.42
C -0.57 0.18 3.34
H 0.87 -2.59 -2.65
N -1.60 -0.34 5.18
H 1.91 -2.38 -0.38
C 1.47 -1.39 -0.24
H -1.02 2.38 -2.66
C 0.62 -1.53 -2.58
O -0.87 2.23 1.84
H -1.85 -0.16 0.83
N -0.22 -1.02 -3.38
S -0.11 -1.70 0.57
C -0.80 -0.04 0.56
H -1.39 0.17 -1.46
O -0.25 2.37 -3.22
H 1.82 1.99 -4.31

Vibrational wavenumbers, cm⁻¹: 30, 41, 52, 59, 77, 81, 92, 116, 139, 142, 161, 200, 239, 243, 251, 267, 318, 336, 349, 363, 388, 416, 427, 438, 464, 491, 504, 539, 554, 571, 580, 623, 642, 655, 674, 688, 722, 733, 787, 830, 850, 871, 891, 927, 942, 945, 978, 987, 992, 1004, 1029, 1034, 1043, 1062, 1077, 1131, 1156, 1162, 1182, 1201, 1210, 1233, 1240, 1267, 1273, 1291, 1308, 1326, 1355, 1360, 1361, 1376, 1387, 1404, 1422, 1426, 1443, 1474, 1490, 1494, 1573, 1707, 3017, 3023, 3028, 3060, 3073, 3088, 3109, 3127, 3276, 3279, 3677, 3842, 3860, 3894
Zero-point energy: 673.0 kJ/mol
Entropy at 298.15 K (vibrations below 60 cm^-1 counted as 60): 606.0 J/(mol K)
Rotational constants (GHz): 0.618, 0.171, 0.153